## Vibrations (computed, gas phase, harmonic)

### O=C(C[C@@H]1CC[C@H]2NCCC[C@@H]12)c1cncnc1O, C14H19N3O2

Harmonic vibrations (cm^-1): 11, 30, 42, 59, 103, 131, 147, 163, 217, 238, 262, 308, 327, 368, 387, 404, 414, 421, 459, 502, 514, 556, 580, 582, 621, 669, 723, 732, 751, 773, 798, 819, 843, 871, 880, 891, 897, 913, 938, 949, 955, 966, 997, 1017, 1025, 1041, 1064, 1070, 1092, 1098, 1115, 1142, 1147, 1165, 1188, 1196, 1211, 1223, 1231, 1269, 1275, 1287, 1290, 1308, 1320, 1332, 1337, 1346, 1349, 1367, 1372, 1381, 1387, 1393, 1404, 1419, 1430, 1450, 1477, 1487, 1490, 1493, 1494, 1496, 1510, 1514, 1611, 1651, 1697, 2931, 2952, 3006, 3025, 3040, 3050, 3050, 3061, 3062, 3071, 3088, 3091, 3093, 3109, 3114, 3176, 3192, 3361, 3527
Zero-point energy: 854.6 kJ/mol
Entropy at 298.15 K (vibrations below 60 cm^-1 counted as 60): 532.1 J/(mol K)
Rotational constants (GHz): 0.673, 0.234, 0.200

### O=C(C[C@@H]1CC[C@@H]2SCC[C@@H]2C1)c1ccccc1, C16H20OS

Harmonic vibrations (cm^-1): 22, 34, 49, 83, 110, 129, 156, 160, 200, 244, 266, 294, 322, 369, 399, 408, 417, 438, 444, 497, 526, 579, 592, 620, 624, 667, 703, 706, 726, 764, 789, 808, 849, 865, 883, 901, 915, 940, 949, 959, 968, 998, 1000, 1009, 1016, 1018, 1049, 1050, 1070, 1086, 1100, 1105, 1116, 1131, 1146, 1175, 1181, 1195, 1197, 1204, 1239, 1243, 1260, 1289, 1301, 1311, 1318, 1332, 1335, 1348, 1350, 1358, 1383, 1388, 1397, 1403, 1418, 1458, 1482, 1483, 1488, 1489, 1497, 1508, 1529, 1630, 1648, 1740, 3013, 3016, 3018, 3021, 3026, 3033, 3044, 3052, 3057, 3068, 3069, 3075, 3087, 3092, 3125, 3183, 3192, 3201, 3209, 3213
Zero-point energy: 859.1 kJ/mol
Entropy at 298.15 K (vibrations below 60 cm^-1 counted as 60): 530.6 J/(mol K)
Rotational constants (GHz): 0.962, 0.154, 0.151

### O=C(C[C@@H]1CC[C@@H]2SCC[C@H]2C1)c1ccccc1, C16H20OS

Harmonic vibrations (cm^-1): 20, 32, 48, 74, 111, 123, 151, 191, 199, 235, 276, 309, 336, 362, 396, 408, 416, 436, 451, 479, 490, 528, 573, 624, 645, 669, 696, 702, 764, 773, 792, 820, 851, 862, 865, 895, 915, 942, 959, 975, 983, 994, 999, 1008, 1016, 1018, 1036, 1050, 1066, 1077, 1103, 1113, 1124, 1125, 1157, 1164, 1175, 1198, 1201, 1209, 1228, 1240, 1259, 1291, 1293, 1306, 1323, 1326, 1334, 1349, 1352, 1369, 1374, 1380, 1390, 1403, 1417, 1464, 1483, 1488, 1492, 1499, 1503, 1506, 1529, 1630, 1648, 1741, 2996, 3012, 3022, 3024, 3025, 3035, 3038, 3060, 3068, 3070, 3077, 3086, 3088, 3093, 3127, 3184, 3193, 3202, 3210, 3213
Zero-point energy: 859.2 kJ/mol
Entropy at 298.15 K (vibrations below 60 cm^-1 counted as 60): 531.2 J/(mol K)
Rotational constants (GHz): 0.756, 0.172, 0.165